Calculated positions (Å) and forces (kcal/mol/Å, ±0.2), distorted molecules. Atoms in the order of the SMILES, hydrogens last

C=NC(=O)Cc1ccc(C(F)(F)F)cc1:

Energy above the relaxed shape: 239.4 kcal/mol

C1: at (1.836, 0.852, 2.496); force (555.5, -485.5, -37.4)
N2: at (0.933, 1.333, 2.454); force (-624.6, 394.0, 56.5)
C3: at (-0.373, 1.130, 2.747); force (-24.4, 4.2, -93.0)
O4: at (-0.853, 0.431, 3.591); force (6.9, 11.0, 19.1)
C5: at (-1.124, 1.650, 1.424); force (-103.4, -230.0, 135.8)
C6: at (-0.743, 0.672, 0.426); force (76.5, -64.9, -206.1)
C7: at (-1.011, -0.722, 0.072); force (-151.1, 86.5, 270.1)
C8: at (-0.911, -1.617, -0.850); force (70.0, 25.8, -122.5)
C9: at (-0.125, -0.984, -1.850); force (8.6, 55.1, -0.1)
C10: at (0.280, -1.692, -2.973); force (56.7, -130.3, -30.9)
F11: at (-0.708, -2.385, -3.494); force (-23.5, -8.8, -19.0)
F12: at (1.136, -2.715, -2.411); force (-9.9, 15.5, -17.7)
F13: at (1.000, -1.227, -3.972); force (-5.2, 26.5, 5.2)
C14: at (0.426, 0.340, -1.842); force (34.2, -54.3, -50.8)
C15: at (0.152, 1.128, -0.867); force (-87.2, 85.9, 223.7)
H16: at (2.793, 1.024, 2.327); force (101.3, 42.2, 0.2)
H17: at (1.770, -0.545, 2.192); force (8.4, 50.1, 27.1)
H18: at (-0.971, 2.537, 1.204); force (37.1, 188.0, -48.3)
H19: at (-2.218, 1.458, 1.813); force (37.7, 14.7, -29.9)
H20: at (-1.828, -1.109, 0.936); force (47.7, 15.4, -38.6)
H21: at (-1.385, -2.566, -0.911); force (-0.1, -9.9, 0.1)
H22: at (1.247, 0.743, -2.485); force (-27.1, -26.1, -6.3)
H23: at (0.436, 2.138, -0.535); force (15.7, -5.2, -37.2)

Nc1ccc(CC(=O)/C=C(/O)[C@@H]2CO2)cc1:

Energy above the relaxed shape: 59.9 kcal/mol

N1: at (-3.879, -0.379, -2.837); force (-12.7, -22.0, 2.2)
C2: at (-2.998, -0.814, -1.901); force (85.6, -3.7, 7.8)
C3: at (-2.927, -0.242, -0.638); force (-47.5, 15.1, 54.0)
C4: at (-2.105, -0.566, 0.441); force (48.4, -94.5, -171.6)
C5: at (-1.092, -1.499, 0.117); force (33.2, -21.4, -11.6)
C6: at (0.004, -1.861, 1.137); force (53.6, 47.2, -110.8)
C7: at (0.868, -0.520, 1.381); force (-11.0, -124.0, -140.6)
O8: at (0.755, -0.042, 2.414); force (-5.5, 89.2, 143.9)
C9: at (1.733, -0.112, 0.268); force (-23.7, 17.5, 86.2)
C10: at (2.591, 0.873, 0.462); force (-22.0, 6.4, 106.8)
O11: at (3.292, 1.326, -0.450); force (91.7, 52.6, -116.9)
C12: at (2.888, 1.614, 1.754); force (-20.5, 13.5, 19.5)
C13: at (2.594, 3.050, 1.816); force (6.3, 25.8, -67.9)
O14: at (3.973, 2.620, 1.659); force (-20.7, -28.9, 1.1)
C15: at (-0.944, -2.024, -1.214); force (-18.6, 23.9, -23.9)
C16: at (-1.857, -1.632, -2.251); force (-27.6, 28.6, 117.8)
H17: at (-4.377, 0.442, -2.650); force (-13.6, 22.7, 3.4)
H18: at (-3.676, -0.570, -3.781); force (3.1, -1.7, -19.2)
H19: at (-3.736, 0.372, -0.260); force (-9.2, 10.6, -18.0)
H20: at (-2.151, -0.267, 1.358); force (-17.1, 53.0, 118.8)
H21: at (0.715, -2.619, 0.685); force (-24.3, 12.4, 18.5)
H22: at (-0.387, -2.074, 2.032); force (-27.9, -28.4, 77.0)
H23: at (1.722, -0.570, -0.622); force (-8.0, -37.6, -71.6)
H24: at (3.963, 1.971, -0.120); force (-14.1, -10.5, 0.5)
H25: at (2.769, 1.094, 2.698); force (10.9, -2.0, -5.4)
H26: at (2.244, 3.565, 0.832); force (6.8, -21.9, 45.0)
H27: at (2.420, 3.604, 2.716); force (-6.2, -2.8, 9.5)
H28: at (-0.070, -2.640, -1.569); force (-22.8, 13.6, 21.9)
H29: at (-1.832, -1.967, -3.194); force (13.5, -32.5, -76.5)